Relaxed molecules: calculated positions (Å); atoms in the order of the SMILES, hydrogens last

atom x y z
O1 0.506 -0.329 1.648
C2 0.484 -0.815 0.532
C3 0.515 -2.273 0.328
C4 0.462 -2.945 -0.819
F5 0.372 -2.383 -2.014
O6 0.431 -0.114 -0.588
C7 0.514 1.335 -0.461
B8 -0.802 2.025 0.113
O9 -1.394 1.653 1.272
O10 -1.310 3.059 -0.608
H11 0.581 -2.856 1.233
H12 0.485 -4.025 -0.870
H13 0.718 1.668 -1.474
H14 1.378 1.573 0.162
H15 -0.872 0.972 1.718
H16 -2.068 3.455 -0.171

Bonds of each atom but hydrogen, with their lengths:
O1: C2 1.217
C2: O1 1.217, C3 1.473, O6 1.322
C3: C2 1.473, C4 1.330, H11 1.079
C4: C3 1.330, F5 1.324, H12 1.081
F5: C4 1.324
O6: C2 1.322, C7 1.457
C7: O6 1.457, B8 1.593, H13 1.086, H14 1.091
B8: C7 1.593, O9 1.354, O10 1.359
O9: B8 1.354, H15 0.967
O10: B8 1.359, H16 0.960

Double bonds: O1=C2, C3=C4

C3=C4 Z: C2 and F5 on the same side

SMILES: O=C(/C=C\F)OCB(O)O

atom x y z
C1 0.587 4.071 0.120
S2 -0.284 2.555 -0.305
C3 0.376 1.483 0.970
S4 2.165 1.150 0.896
S5 2.431 0.176 -0.861
C6 2.245 -1.589 -0.435
C7 1.023 -2.241 -1.083
C8 -0.282 -1.707 -0.561
C9 -1.036 -0.799 -1.302
C10 -2.224 -0.280 -0.793
C11 -2.669 -0.662 0.466
C12 -1.923 -1.569 1.215
C13 -0.740 -2.087 0.702
H14 1.662 3.923 0.047
H15 0.322 4.401 1.123
H16 0.278 4.827 -0.598
H17 0.231 1.932 1.956
H18 -0.176 0.548 0.923
H19 3.156 -2.086 -0.769
H20 2.199 -1.650 0.651
H21 1.072 -2.103 -2.164
H22 1.080 -3.315 -0.894
H23 -0.684 -0.484 -2.274
H24 -2.791 0.432 -1.376
H25 -3.588 -0.255 0.864
H26 -2.265 -1.875 2.194
H27 -0.165 -2.794 1.287

Bonds of each atom but hydrogen, with their lengths:
C1: S2 1.799, H14 1.088, H15 1.089, H16 1.087
S2: C1 1.799, C3 1.792
C3: S2 1.792, S4 1.821, H17 1.093, H18 1.087
S4: C3 1.821, S5 2.026
S5: S4 2.026, C6 1.825
C6: S5 1.825, C7 1.529, H19 1.090, H20 1.089
C7: C6 1.529, C8 1.504, H21 1.091, H22 1.092
C8: C7 1.504, C9 1.394, C13 1.396
C9: C8 1.394, C10 1.393, H23 1.081
C10: C9 1.393, C11 1.389, H24 1.081
C11: C10 1.389, C12 1.393, H25 1.081
C12: C11 1.393, C13 1.390, H26 1.081
C13: C8 1.396, C12 1.390, H27 1.083

Aromatic bonds: C8:C9, C8:C13, C9:C10, C10:C11, C11:C12, C12:C13

SMILES: CSCSSCCc1ccccc1

atom x y z
C1 5.247 -1.987 0.854
C2 4.513 -0.685 0.817
O3 4.959 0.395 1.081
O4 3.215 -0.894 0.433
C5 2.398 0.210 0.371
C6 1.129 0.085 -0.034
C7 0.559 -1.175 -0.498
N8 -0.658 -1.406 -0.826
C9 -1.645 -0.415 -0.631
C10 -2.473 -0.075 -1.701
C11 -3.487 0.858 -1.543
C12 -3.729 1.445 -0.300
N13 -4.724 2.420 -0.152
C14 -2.924 1.078 0.778
C15 -1.892 0.163 0.614
H16 4.779 -2.644 1.584
H17 5.180 -2.473 -0.117
H18 6.283 -1.810 1.119
H19 2.856 1.138 0.675
H20 0.522 0.977 -0.046
H21 1.254 -2.000 -0.622
H22 -2.307 -0.548 -2.659
H23 -4.105 1.126 -2.390
H24 -5.479 2.333 -0.812
H25 -5.078 2.497 0.786
H26 -3.105 1.512 1.754
H27 -1.287 -0.123 1.464

Bonds of each atom but hydrogen, with their lengths:
C1: C2 1.495, H16 1.088, H17 1.088, H18 1.084
C2: C1 1.495, O3 1.198, O4 1.370
O3: C2 1.198
O4: C2 1.370, C5 1.375
C5: O4 1.375, C6 1.338, H19 1.079
C6: C5 1.338, C7 1.459, H20 1.079
C7: C6 1.459, N8 1.281, H21 1.086
N8: C7 1.281, C9 1.412
C9: N8 1.412, C10 1.395, C15 1.395
C10: C9 1.395, C11 1.387, H22 1.081
C11: C10 1.387, C12 1.396, H23 1.082
C12: C11 1.396, N13 1.401, C14 1.395
N13: C12 1.401, H24 1.007, H25 1.006
C14: C12 1.395, C15 1.389, H26 1.083
C15: C9 1.395, C14 1.389, H27 1.082

Double bonds: C2=O3, C5=C6, C7=N8
Aromatic bonds: C9:C10, C9:C15, C10:C11, C11:C12, C12:C14, C14:C15

C5=C6 Z: O4 and C7 on the same side
C7=N8 Z: C6 and C9 on the same side

SMILES: CC(=O)O/C=C\C=N/c1ccc(N)cc1

atom x y z
C1 -1.759 0.892 1.988
S2 -2.350 0.479 0.337
C3 -1.029 1.228 -0.648
C4 0.273 0.509 -0.398
O5 1.075 1.006 0.403
C6 0.462 -0.738 -1.097
C7 1.558 -1.531 -0.981
O8 1.597 -2.663 -1.709
S9 2.937 -1.228 0.025
H10 -0.789 0.443 2.183
H11 -2.492 0.489 2.682
H12 -1.697 1.970 2.113
H13 -1.343 1.130 -1.685
H14 -0.919 2.279 -0.390
H15 -0.322 -1.079 -1.757
H16 2.420 -3.131 -1.542
H17 2.377 -0.055 0.474

Bonds of each atom but hydrogen, with their lengths:
C1: S2 1.802, H10 1.087, H11 1.087, H12 1.087
S2: C1 1.802, C3 1.810
C3: S2 1.810, C4 1.508, H13 1.088, H14 1.088
C4: C3 1.508, O5 1.238, C6 1.442
O5: C4 1.238
C6: C4 1.442, C7 1.358, H15 1.080
C7: C6 1.358, O8 1.346, S9 1.734
O8: C7 1.346, H16 0.961
S9: C7 1.734, H17 1.375

Double bonds: C4=O5, C6=C7

C6=C7 Z: C4 and S9 on the same side

SMILES: CSCC(=O)/C=C(/O)S